Calculated conformers (isolated molecules, atoms numbered as in the SMILES, hydrogens last, ±0.1 kcal/mol):

**CP(C)[C@@]1(F)CCNC[C@@]1(/N=C/c1ccncn1)OC(F)(F)F**

conformer: shape | ΔE (kcal/mol)
- 1: C1-P2-C4-F5 -151°; C9-C10-N11-C12 140°; N11-C12-C13-C14 -7°; C9-C10-O19-C20 -45°; C10-O19-C20-F21 -158°; P2 on C4 equatorial; F5 on C4 axial; N11 on C10 equatorial; O19 on C10 axial | 0.00
- 2: C1-P2-C4-F5 -78°; C9-C10-N11-C12 136°; N11-C12-C13-C14 -2°; C9-C10-O19-C20 -46°; C10-O19-C20-F21 89°; P2 on C4 equatorial; F5 on C4 axial; N11 on C10 equatorial; O19 on C10 axial | 0.53
- 3: C1-P2-C4-F5 -72°; C9-C10-N11-C12 133°; N11-C12-C13-C14 2°; C9-C10-O19-C20 -44°; C10-O19-C20-F21 86° | 3.51
- 4: C1-P2-C4-F5 -164°; C9-C10-N11-C12 -59°; N11-C12-C13-C14 169°; C9-C10-O19-C20 -91°; C10-O19-C20-F21 43°; P2 on C4 equatorial; F5 on C4 axial; N11 on C10 equatorial; O19 on C10 axial | 3.54

**CP(C)[C@@]1(F)CCNC[C@]1(/N=C/c1ccncn1)OC(F)(F)F**

- 1: C1-P2-C4-F5 47°; C9-C10-N11-C12 32°; N11-C12-C13-C14 -2°; C9-C10-O19-C20 89°; C10-O19-C20-F21 -39°; P2 on C4 equatorial; F5 on C4 axial; N11 on C10 axial; O19 on C10 equatorial | 0.00
- 2: C1-P2-C4-F5 -145°; C9-C10-N11-C12 -134°; N11-C12-C13-C14 -4°; C9-C10-O19-C20 40°; C10-O19-C20-F21 163°; P2 on C4 equatorial; F5 on C4 axial; N11 on C10 axial; O19 on C10 equatorial | 0.64
- 3: C1-P2-C4-F5 23°; C9-C10-N11-C12 27°; N11-C12-C13-C14 3°; C9-C10-O19-C20 94°; C10-O19-C20-F21 -160°; P2 on C4 axial; F5 on C4 equatorial; N11 on C10 equatorial; O19 on C10 axial | 0.87
- 4: C1-P2-C4-F5 77°; C9-C10-N11-C12 36°; N11-C12-C13-C14 10°; C9-C10-O19-C20 86°; C10-O19-C20-F21 83°; P2 on C4 equatorial; F5 on C4 axial; N11 on C10 axial; O19 on C10 equatorial | 2.93

**CP(C)[C@@]1(F)CCNC[C@]1(/N=C\c1ccncn1)OC(F)(F)F**

- 1: C1-P2-C4-F5 -64°; C9-C10-N11-C12 -140°; N11-C12-C13-C14 -46°; C9-C10-O19-C20 47°; C10-O19-C20-F21 159°; P2 on C4 axial; F5 on C4 equatorial; N11 on C10 equatorial; O19 on C10 axial | 0.00
- 2: C1-P2-C4-F5 154°; C9-C10-N11-C12 -96°; N11-C12-C13-C14 -112°; C9-C10-O19-C20 -25°; C10-O19-C20-F21 -64°; P2 on C4 equatorial; F5 on C4 axial; N11 on C10 axial; O19 on C10 equatorial | 3.69
- 3: C1-P2-C4-F5 -48°; C9-C10-N11-C12 -118°; N11-C12-C13-C14 70°; C9-C10-O19-C20 -13°; C10-O19-C20-F21 178°; P2 on C4 equatorial; F5 on C4 axial; N11 on C10 axial; O19 on C10 equatorial | 4.93
- 4: C1-P2-C4-F5 39°; C9-C10-N11-C12 -155°; N11-C12-C13-C14 53°; C9-C10-O19-C20 35°; C10-O19-C20-F21 -72°; P2 on C4 equatorial; F5 on C4 axial; N11 on C10 axial; O19 on C10 equatorial | 5.79